Electron affinities of radicals (calculated, gas phase, 298.15 K, from a machine-learned potential, ±2 kJ/mol)

| radical | anion | electron affinity (kJ/mol) |
| --- | --- | --- |
| [CH2]C(=O)NC1CCOO1 | [CH2-]C(=O)NC1CCOO1 | 174.8 |